# Proton affinities of CC(C)CC(=O)NCC1CC1 (computed, isolated molecules, 298.15 K, from a machine-learned potential, ±0.02 eV)

ion formed	atom	proton affinity (eV)
CC(C)CC(=[OH+])NCC1CC1	O	9.530